Bond lengths and angles (computed, isolated molecules, atoms numbered as in the SMILES, hydrogens last)

C[C@@H](CO)P(C)C:

bond: length (Å)
- C1-C2: 1.526
- C2-C3: 1.528
- C3-O4: 1.417
- C2-P5: 1.856
- P5-C6: 1.837
- P5-C7: 1.834
- C1-H8: 1.091
- C1-H9: 1.089
- C1-H10: 1.089
- C2-H11: 1.096
- C3-H12: 1.095
- C3-H13: 1.090
- O4-H14: 0.962
- C6-H15: 1.090
- C6-H16: 1.091
- C6-H17: 1.089
- C7-H18: 1.088
- C7-H19: 1.092
- C7-H20: 1.089

angle: value (degrees)
- C1-C2-C3: 110.9
- C1-C2-P5: 111.4
- C3-C2-P5: 109.0
- C2-C3-O4: 112.9
- C2-P5-C6: 99.9
- C2-P5-C7: 100.7
- C6-P5-C7: 98.8

C[C@@H](CO)S(C)(=O)=O:

bond: length (Å)
- C1-C2: 1.520
- C2-C3: 1.534
- C3-O4: 1.405
- C2-S5: 1.789
- S5-C6: 1.766
- S5=O7: 1.434
- S5=O8: 1.442
- C1-H9: 1.089
- C1-H10: 1.089
- C1-H11: 1.088
- C2-H12: 1.092
- C3-H13: 1.095
- C3-H14: 1.089
- O4-H15: 0.964
- C6-H16: 1.086
- C6-H17: 1.088
- C6-H18: 1.086

angle: value (degrees)
- C1-C2-C3: 112.0
- C1-C2-S5: 110.8
- C3-C2-S5: 107.4
- C2-C3-O4: 113.2
- C2-S5-C6: 105.1
- C2-S5-O7: 108.8
- C2-S5-O8: 107.4
- C6-S5-O7: 108.2
- C6-S5-O8: 107.3
- O7-S5-O8: 119.2

C[C@@H](CO)[N+](=O)[O-]:

bond: length (Å)
- C1-C2: 1.517
- C2-C3: 1.514
- C3-O4: 1.408
- C2-N5: 1.509
- N5=O6: 1.225
- N5-O7: 1.217
- C1-H8: 1.089
- C1-H9: 1.086
- C1-H10: 1.088
- C2-H11: 1.088
- C3-H12: 1.092
- C3-H13: 1.089
- O4-H14: 0.961

angle: value (degrees)
- C1-C2-C3: 112.7
- C1-C2-N5: 107.7
- C3-C2-N5: 110.4
- C2-C3-O4: 113.0
- C2-N5-O6: 118.4
- C2-N5-O7: 116.7
- O6-N5-O7: 124.9